**Bond dissociation enthalpies, computed (gas phase, 298.15 K, some bonds left out, from a machine-learned potential, ±2 kJ/mol)**

**NCN1CCOC(S)C1**

bond  radicals formed                           bond dissociation enthalpy (kJ/mol)
N-H   [NH]CN1CCOC(S)C1 + [H] (hydrogen atom)    421
C-H   NCN1C[CH]OC(S)C1 + [H] (hydrogen atom)    409
C-H   NCN1CCO[C](S)C1 + [H] (hydrogen atom)     398
C-H   NCN1[CH]COC(S)C1 + [H] (hydrogen atom)    391
C-H   N[CH]N1CCOC(S)C1 + [H] (hydrogen atom)    387
C-H   NCN1[CH]C(S)OCC1 + [H] (hydrogen atom)    385
S-H   NCN1CCOC([S])C1 + [H] (hydrogen atom)     367
C-N   [NH2] (amino radical) + [CH2]N1CCOC(S)C1  340
C-N   [CH2]N + SC1C[N]CCO1                      325
C-S   NCN1C[CH]OCC1 + [SH] (sulfanyl radical)   309

**NCN1CCOC([N+](=O)[O-])C1**

bond  radicals formed                                      bond dissociation enthalpy (kJ/mol)
N-H   [NH]CN1CCOC([N+](=O)[O-])C1 + [H] (hydrogen atom)    427
C-H   NCN1C[CH]OC([N+](=O)[O-])C1 + [H] (hydrogen atom)    414
C-H   NCN1[CH]COC([N+](=O)[O-])C1 + [H] (hydrogen atom)    393
C-H   N[CH]N1CCOC([N+](=O)[O-])C1 + [H] (hydrogen atom)    387
C-H   NCN1[CH]C([N+](=O)[O-])OCC1 + [H] (hydrogen atom)    382
C-N   [NH2] (amino radical) + [CH2]N1CCOC([N+](=O)[O-])C1  343
C-N   [CH2]N + O=[N+]([O-])C1C[N]CCO1                      329
C-N   NCN1C[CH]OCC1 + O=[N+][O-]                           254

**NN1CCOC(C(=O)O)C1**

bond  radicals formed                             bond dissociation enthalpy (kJ/mol)
O-H   NN1CCOC(C([O])=O)C1 + [H] (hydrogen atom)   466
C-O   NN1CCOC([C]=O)C1 + [OH] (hydroxyl radical)  459
C-H   NN1C[CH]OC(C(=O)O)C1 + [H] (hydrogen atom)  418
C-H   NN1[CH]C(C(=O)O)OCC1 + [H] (hydrogen atom)  402
C-H   NN1[CH]COC(C(=O)O)C1 + [H] (hydrogen atom)  393
C-C   NN1C[CH]OCC1 + O=[C]O                       372
N-H   [NH]N1CCOC(C(=O)O)C1 + [H] (hydrogen atom)  347
N-N   [NH2] (amino radical) + O=C(O)C1C[N]CCO1    272

**NN1CCOC(C=O)C1**

bond  radicals formed                          bond dissociation enthalpy (kJ/mol)
C-H   NN1C[CH]OC(C=O)C1 + [H] (hydrogen atom)  409
C-H   NN1[CH]COC(C=O)C1 + [H] (hydrogen atom)  395
C-H   NN1[CH]C(C=O)OCC1 + [H] (hydrogen atom)  392
C-H   NN1CCOC([C]=O)C1 + [H] (hydrogen atom)   377
N-H   [NH]N1CCOC(C=O)C1 + [H] (hydrogen atom)  346
C-C   NN1C[CH]OCC1 + [CH]=O (formyl radical)   336
N-N   [NH2] (amino radical) + O=CC1C[N]CCO1    270

**NN1CCOC(Cl)C1**

bond  radicals formed                         bond dissociation enthalpy (kJ/mol)
C-H   NN1C[CH]OC(Cl)C1 + [H] (hydrogen atom)  414
C-H   NN1CCO[C](Cl)C1 + [H] (hydrogen atom)   403
C-H   NN1[CH]COC(Cl)C1 + [H] (hydrogen atom)  393
C-Cl  NN1C[CH]OCC1 + [Cl] (chlorine atom)     351
N-H   [NH]N1CCOC(Cl)C1 + [H] (hydrogen atom)  344
N-N   [NH2] (amino radical) + ClC1C[N]CCO1    269

**NN1CCOC(F)C1**

bond  radicals formed                        bond dissociation enthalpy (kJ/mol)
C-F   NN1C[CH]OCC1 + [F] (fluorine atom)     490
C-H   NN1CCO[C](F)C1 + [H] (hydrogen atom)   414
C-H   NN1C[CH]OC(F)C1 + [H] (hydrogen atom)  413
C-H   NN1[CH]COC(F)C1 + [H] (hydrogen atom)  392
N-H   [NH]N1CCOC(F)C1 + [H] (hydrogen atom)  343
N-N   [NH2] (amino radical) + FC1C[N]CCO1    267

**NN1CCOC(S)C1**

bond  radicals formed                         bond dissociation enthalpy (kJ/mol)
C-H   NN1C[CH]OC(S)C1 + [H] (hydrogen atom)   409
C-H   NN1[CH]COC(S)C1 + [H] (hydrogen atom)   393
C-H   NN1CCO[C](S)C1 + [H] (hydrogen atom)    393
C-H   NN1[CH]C(S)OCC1 + [H] (hydrogen atom)   391
S-H   NN1CCOC([S])C1 + [H] (hydrogen atom)    365
N-H   [NH]N1CCOC(S)C1 + [H] (hydrogen atom)   344
C-S   NN1C[CH]OCC1 + [SH] (sulfanyl radical)  304
N-N   [NH2] (amino radical) + SC1C[N]CCO1     267

**O=C(O)C1CN(C(=O)O)CCO1**

bond  radicals formed                                  bond dissociation enthalpy (kJ/mol)
O-H   [O]C(=O)C1CN(C(=O)O)CCO1 + [H] (hydrogen atom)   466
C-O   O=[C]C1CN(C(=O)O)CCO1 + [OH] (hydroxyl radical)  461
O-H   [O]C(=O)N1CCOC(C(=O)O)C1 + [H] (hydrogen atom)   458
C-O   O=[C]N1CCOC(C(=O)O)C1 + [OH] (hydroxyl radical)  454
C-H   O=C(O)C1CN(C(=O)O)C[CH]O1 + [H] (hydrogen atom)  414
C-N   O=C(O)C1C[N]CCO1 + O=[C]O                        405
C-H   O=C(O)C1CN(C(=O)O)[CH]CO1 + [H] (hydrogen atom)  398
C-H   O=C(O)C1[CH]N(C(=O)O)CCO1 + [H] (hydrogen atom)  397
C-H   O=C(O)[C]1CN(C(=O)O)CCO1 + [H] (hydrogen atom)   371
C-C   O=[C]O + O=C(O)N1C[CH]OCC1                       370